Deprotonation enthalpies, computed (gas phase, 298.15 K, ±0.4 kcal/mol)

NCNC(=O)CC(N)=O:

ion formed	atom	deprotonation enthalpy (kcal/mol)
NC[N-]C(=O)CC(N)=O	N	344.8
[NH-]C(=O)CC(=O)NCN	N	345.9
NCNC(=O)[CH-]C(N)=O	C	346.7
[NH-]CNC(=O)CC(N)=O	N	375.4

C=CC=CC(=C)O:

ion formed	atom	deprotonation enthalpy (kcal/mol)
C=CC=CC(=C)[O-]	O	351.4

C=CC(O)OC:

ion formed	atom	deprotonation enthalpy (kcal/mol)
C=CC([O-])OC	O	363.0